Computed electron affinities of radicals (isolated molecules, 298.15 K, machine-learned potential, ±2 kJ/mol)

| radical | anion | electron affinity (kJ/mol) |
| --- | --- | --- |
| CC(C)(C)COC(=S)CC[O] | CC(C)(C)COC(=S)CC[O-] | 236.8 |
| CCC(=S)OCCC([O])=O | CCC(=S)OCCC(=O)[O-] | 360.9 |